## Isomers (computed, isolated molecules, 298.15 K)

### C12H12ClF (±0.2 kcal/mol)

| isomer | enthalpy above the lowest of these (kcal/mol) |
| --- | --- |
| Fc1ccc([C@@H]2CCC=C[C@H]2Cl)cc1 | 0.0 |
| Fc1ccc([C@@H]2CCC=C[C@@H]2Cl)cc1 | 0.4 |

### C8H8N2O2 (±0.2 kcal/mol)

| isomer | enthalpy above the lowest of these (kcal/mol) |
| --- | --- |
| C=C[C@@H]1C(=O)NC(=O)[C@H]1CC#N | 0.0 |
| C=C[C@@H]1C(=O)NC(=O)[C@@H]1CC#N | 1.2 |

### C12H12F2N2O3S (±0.9 kcal/mol)

| isomer | enthalpy above the lowest of these (kcal/mol) |
| --- | --- |
| O=C(Nc1ccccc1)[C@@H]1OCS[C@H]1C(=O)NC(F)F | 0.0 |
| CC(=O)N[C@@H]1C[C@@H]1[C@H](S)OC(=O)c1cc(F)c(F)cn1 | 31.9 |

### C10H12O3 (±0.2 kcal/mol)

| isomer | enthalpy above the lowest of these (kcal/mol) |
| --- | --- |
| C#C[C@@H](C=C)OC/C=C/C(=O)OC | 0.0 |
| C#C[C@@H](C=C)OC/C=C\C(=O)OC | 1.2 |

### C21H39NO (±0.3 kcal/mol)

| isomer | enthalpy above the lowest of these (kcal/mol) |
| --- | --- |
| CC[C@@H]1CCC[C@@H](CC[C@H](C)[C@@H]2CNCC[C@@H]3CCCO[C@H]32)C1 | 0.0 |
| CC[C@@H]1CCC[C@@H](CC[C@@H](C)[C@H]2CNCC[C@H]3CCCO[C@H]32)C1 | 1.1 |
| CC[C@@H]1CCC[C@@H](CC[C@@H](C)[C@@H]2CNCC[C@@H]3CCCO[C@@H]32)C1 | 1.8 |
| CC[C@@H]1CCC[C@@H](CC[C@H](C)[C@H]2CNCC[C@H]3CCCO[C@H]32)C1 | 4.9 |

### C17H15N (±0.8 kcal/mol)

| isomer | enthalpy above the lowest of these (kcal/mol) |
| --- | --- |
| Cc1ccc(C/C=C/c2ccc(C#N)cc2)cc1 | 0.0 |
| Cc1ccc(/C=C/Cc2ccc(C#N)cc2)cc1 | 0.2 |
| N#Cc1ccc(/C=C/CCc2ccccc2)cc1 | 2.0 |
| C=C(C)[C@@H](c1ccccc1)c1ccc(C#N)cc1 | 2.7 |
| N#Cc1ccc([C@@H]2CC[C@H]2c2ccccc2)cc1 | 7.0 |
| N#Cc1ccc([C@@H]2C[C@H]2Cc2ccccc2)cc1 | 9.5 |
| c1ccc([C@H]2C=C[C@@H](c3ccncc3)C=C2)cc1 | 11.5 |
| C(=C/C=C/c1ccncc1)/C=C/c1ccccc1 | 19.2 |